Reaction energies, computed (gas phase, 298.15 K, ±0.7 kcal/mol)

| reaction | type | reaction enthalpy (kcal/mol) | Gibbs energy of reaction (kcal/mol) |
| --- | --- | --- | --- |
| O=C(O)C1CCC(Br)CC1 + CO (methanol) = COC(=O)C1CCC(Br)CC1 + O (water) | esterification with methanol | -5.0 | -3.7 |